Geometry and vibrations, computed (gas phase, Å, at the energy minimum):

C=C[C@H]1CCC[C@H](Cl)O1, C7H11ClO

Harmonic vibrations (cm^-1): 74, 136, 145, 198, 266, 329, 360, 404, 458, 494, 563, 596, 658, 732, 830, 880, 908, 922, 948, 957, 1015, 1030, 1054, 1073, 1107, 1144, 1159, 1199, 1236, 1286, 1296, 1320, 1335, 1375, 1383, 1388, 1402, 1407, 1455, 1477, 1487, 1502, 1699, 3006, 3038, 3038, 3050, 3091, 3101, 3114, 3139, 3155, 3168, 3258
Zero-point energy: 447.7 kJ/mol
Entropy at 298.15 K (vibrations below 60 cm^-1 counted as 60): 384.3 J/(mol K)
Rotational constants (GHz): 2.096, 1.053, 0.841

20
C=C[C@H]1CCC[C@H](Cl)O1 C7H11ClO
C 2.47 -1.74 0.20
C 1.78 -0.88 0.95
C 0.41 -0.39 0.66
C 0.38 1.13 0.47
C -1.03 1.58 0.11
C -1.51 0.80 -1.11
C -1.34 -0.69 -0.91
Cl -2.59 -1.28 0.28
O -0.07 -1.05 -0.52
H 3.47 -2.05 0.48
H 2.04 -2.16 -0.70
H 2.23 -0.48 1.85
H -0.25 -0.65 1.49
H 0.72 1.60 1.39
H 1.08 1.39 -0.33
H -1.05 2.65 -0.10
H -1.71 1.40 0.94
H -0.90 1.07 -1.98
H -2.55 1.02 -1.35
H -1.55 -1.25 -1.81

CN(C)[C@H](NC(=O)O)C(=O)O, C5H10N2O4

Harmonic vibrations (cm^-1): 42, 61, 78, 86, 152, 170, 240, 251, 270, 292, 366, 393, 419, 494, 507, 561, 591, 623, 671, 680, 743, 790, 892, 954, 1047, 1073, 1083, 1120, 1128, 1182, 1192, 1195, 1231, 1296, 1315, 1354, 1403, 1438, 1449, 1479, 1487, 1502, 1511, 1527, 1557, 1804, 1812, 2979, 2985, 3087, 3090, 3104, 3130, 3140, 3624, 3768, 3816
Zero-point energy: 444.0 kJ/mol
Entropy at 298.15 K (vibrations below 60 cm^-1 counted as 60): 450.1 J/(mol K)
Rotational constants (GHz): 1.423, 0.840, 0.673

21
CN(C)[C@H](NC(=O)O)C(=O)O C5H10N2O4
C -0.33 -1.06 1.66
N -0.73 -0.94 0.26
C -0.09 -1.97 -0.54
C -0.50 0.38 -0.28
N 0.86 0.88 -0.18
C 1.68 0.87 -1.25
O 1.45 0.34 -2.31
O 2.82 1.54 -0.98
C -1.41 1.37 0.43
O -1.03 2.20 1.22
O -2.69 1.21 0.08
H -0.84 -0.31 2.27
H 0.75 -0.95 1.80
H -0.63 -2.04 2.02
H -0.39 -1.87 -1.58
H -0.40 -2.94 -0.17
H 1.01 -1.91 -0.50
H -0.76 0.35 -1.33
H 1.08 1.50 0.59
H 3.35 1.49 -1.79
H -3.20 1.86 0.58

CN(C)[C@H]1C[C@H]2NCCC[C@H]21, C9H18N2

Harmonic vibrations (cm^-1): 91, 94, 146, 170, 248, 261, 268, 316, 341, 358, 391, 432, 476, 490, 539, 638, 663, 750, 764, 809, 867, 885, 930, 943, 956, 959, 1014, 1042, 1056, 1069, 1102, 1107, 1122, 1134, 1158, 1173, 1190, 1209, 1228, 1240, 1248, 1270, 1278, 1296, 1314, 1323, 1348, 1369, 1379, 1384, 1392, 1427, 1440, 1470, 1486, 1490, 1491, 1498, 1502, 1504, 1505, 1514, 1518, 2913, 2932, 2938, 3014, 3027, 3041, 3054, 3067, 3071, 3074, 3076, 3077, 3087, 3092, 3124, 3126, 3130, 3524
Zero-point energy: 702.5 kJ/mol
Entropy at 298.15 K (vibrations below 60 cm^-1 counted as 60): 415.9 J/(mol K)
Rotational constants (GHz): 2.177, 0.749, 0.649

29
CN(C)[C@H]1C[C@H]2NCCC[C@H]21 C9H18N2
C -1.10 -0.73 -2.78
N -1.04 0.12 -1.61
C -2.25 0.91 -1.50
C -0.84 -0.66 -0.42
C 0.47 -1.48 -0.30
C 0.45 -1.16 1.21
N 1.70 -1.01 1.91
C 2.39 0.25 1.64
C 1.48 1.46 1.72
C 0.37 1.34 0.68
C -0.45 0.07 0.89
H -0.18 -1.31 -2.87
H -1.94 -1.44 -2.74
H -1.21 -0.12 -3.67
H -2.37 1.53 -2.38
H -2.20 1.55 -0.62
H -3.15 0.27 -1.40
H -1.70 -1.32 -0.23
H 1.28 -0.95 -0.80
H 0.46 -2.52 -0.60
H -0.14 -1.92 1.72
H 1.53 -1.08 2.91
H 2.83 0.19 0.64
H 3.22 0.33 2.35
H 1.05 1.53 2.73
H 2.05 2.37 1.55
H 0.82 1.32 -0.31
H -0.28 2.22 0.69
H -1.26 0.26 1.60

CN(C)[C@H]1C[C@H]2NCCC[C@@H]21, C9H18N2

Harmonic vibrations (cm^-1): 72, 101, 135, 223, 252, 262, 287, 304, 336, 344, 366, 431, 478, 498, 525, 557, 615, 802, 818, 826, 862, 896, 935, 945, 972, 999, 1022, 1062, 1071, 1094, 1099, 1123, 1136, 1156, 1164, 1183, 1188, 1203, 1220, 1233, 1240, 1267, 1285, 1290, 1322, 1324, 1340, 1367, 1374, 1383, 1422, 1439, 1448, 1462, 1470, 1485, 1491, 1498, 1500, 1502, 1505, 1511, 1518, 2908, 2919, 2931, 2937, 2939, 3026, 3035, 3037, 3068, 3076, 3077, 3078, 3083, 3089, 3123, 3126, 3135, 3502
Zero-point energy: 701.8 kJ/mol
Entropy at 298.15 K (vibrations below 60 cm^-1 counted as 60): 417.0 J/(mol K)
Rotational constants (GHz): 2.322, 0.698, 0.567

29
CN(C)[C@H]1C[C@H]2NCCC[C@@H]21 C9H18N2
C 0.99 -3.19 0.55
N 1.21 -1.85 0.03
C 1.65 -1.91 -1.35
C 0.00 -1.07 0.13
C -0.49 -0.69 1.56
C -0.97 0.63 0.92
N -0.93 1.95 1.49
C -1.25 2.87 0.38
C -0.27 2.73 -0.79
C -0.17 1.30 -1.35
C 0.10 0.44 -0.14
H 0.68 -3.13 1.59
H 0.22 -3.73 -0.01
H 1.92 -3.76 0.50
H 0.91 -2.39 -2.01
H 1.84 -0.90 -1.72
H 2.58 -2.48 -1.41
H -0.82 -1.52 -0.44
H 0.38 -0.52 2.20
H -1.22 -1.32 2.06
H -1.94 0.42 0.45
H -1.63 2.06 2.22
H -1.21 3.89 0.76
H -2.27 2.69 0.00
H -0.58 3.43 -1.57
H 0.72 3.04 -0.45
H -1.12 1.01 -1.81
H 0.60 1.25 -2.12
H 1.05 0.76 0.32

CN(C)[C@H]1C[C@@H]2NCCC[C@H]12, C9H18N2

Harmonic vibrations (cm^-1): 75, 86, 156, 173, 232, 267, 285, 294, 334, 353, 403, 430, 443, 478, 517, 623, 657, 757, 807, 835, 871, 898, 917, 958, 961, 986, 1021, 1040, 1068, 1080, 1097, 1107, 1115, 1126, 1157, 1186, 1189, 1202, 1235, 1244, 1248, 1263, 1284, 1291, 1317, 1323, 1342, 1358, 1378, 1385, 1403, 1415, 1439, 1466, 1473, 1482, 1489, 1493, 1493, 1501, 1506, 1510, 1518, 2930, 2931, 2937, 2953, 2988, 3017, 3040, 3057, 3064, 3069, 3076, 3079, 3085, 3091, 3123, 3126, 3130, 3535
Zero-point energy: 701.5 kJ/mol
Entropy at 298.15 K (vibrations below 60 cm^-1 counted as 60): 418.7 J/(mol K)
Rotational constants (GHz): 2.046, 0.781, 0.642

29
CN(C)[C@H]1C[C@@H]2NCCC[C@H]12 C9H18N2
C 1.17 -0.67 -2.89
N 0.50 0.31 -2.06
C -0.84 0.56 -2.55
C 0.46 -0.15 -0.68
C 1.82 -0.21 0.05
C 1.10 0.32 1.31
N 0.61 -0.80 2.10
C -0.60 -0.48 2.85
C -1.73 -0.30 1.85
C -1.43 0.89 0.94
C -0.01 0.86 0.38
H 1.25 -0.29 -3.91
H 0.64 -1.63 -2.91
H 2.18 -0.85 -2.51
H -1.32 1.33 -1.96
H -1.47 -0.35 -2.52
H -0.79 0.90 -3.58
H -0.07 -1.11 -0.59
H 2.32 -1.17 0.15
H 2.49 0.54 -0.37
H 1.63 1.07 1.91
H 1.34 -1.13 2.72
H -0.50 0.43 3.46
H -0.81 -1.31 3.52
H -2.68 -0.13 2.37
H -1.83 -1.22 1.27
H -1.55 1.81 1.52
H -2.16 0.94 0.12
H 0.28 1.85 0.03

CN(C)[C@H]1C[C@@H]2NCCC[C@@H]12, C9H18N2

Harmonic vibrations (cm^-1): 78, 114, 153, 232, 243, 252, 288, 327, 344, 351, 371, 438, 460, 492, 525, 595, 714, 778, 808, 829, 851, 899, 927, 943, 971, 996, 1016, 1043, 1065, 1074, 1101, 1122, 1140, 1146, 1169, 1190, 1192, 1201, 1203, 1238, 1250, 1267, 1282, 1296, 1313, 1331, 1340, 1372, 1375, 1379, 1419, 1436, 1441, 1461, 1472, 1485, 1491, 1496, 1499, 1504, 1509, 1510, 1519, 2933, 2934, 2941, 2944, 2964, 3027, 3032, 3036, 3075, 3078, 3084, 3084, 3086, 3090, 3133, 3143, 3149, 3503
Zero-point energy: 703.2 kJ/mol
Entropy at 298.15 K (vibrations below 60 cm^-1 counted as 60): 413.0 J/(mol K)
Rotational constants (GHz): 2.138, 0.765, 0.624

29
CN(C)[C@H]1C[C@@H]2NCCC[C@@H]12 C9H18N2
C 0.63 -2.56 -0.52
N 1.34 -1.32 -0.24
C 2.72 -1.64 0.06
C 0.71 -0.64 0.88
C 1.27 0.80 1.13
C 0.17 1.30 0.17
N -0.62 2.50 0.30
C -1.69 2.38 -0.69
C -2.55 1.12 -0.48
C -1.73 -0.19 -0.47
C -0.63 0.06 0.54
H 0.68 -3.26 0.33
H -0.42 -2.36 -0.74
H 1.07 -3.05 -1.39
H 3.30 -0.73 0.21
H 3.16 -2.18 -0.78
H 2.82 -2.27 0.96
H 0.68 -1.30 1.76
H 1.07 1.10 2.15
H 2.30 1.00 0.87
H 0.55 1.16 -0.85
H -0.07 3.32 0.09
H -2.33 3.26 -0.63
H -1.28 2.34 -1.71
H -3.06 1.21 0.48
H -3.31 1.09 -1.26
H -2.38 -1.03 -0.22
H -1.30 -0.37 -1.46
H -1.10 0.28 1.50